## Isomers (computed, gas phase, 298.15 K)

### C12H13ClO3 (±0.3 kcal/mol)

isomer: relative enthalpy (kcal/mol)
COCCOC(=O)/C=C/c1ccc(Cl)cc1: 0.0
COCCOC(=O)/C=C\c1ccc(Cl)cc1: 4.0

### C5H9F3NO2P (±0.5 kcal/mol)

CP(C)[C@@H](NC(F)(F)F)C(=O)O: 0.0
CP(C)/C(COC(F)(F)F)=N/O: 54.3
CP(C)[C@@H](COC(F)(F)F)N=O: 68.5

### C12H13F2N3O (±0.3 kcal/mol)

FC(F)n1cnc(C#CN2CC[C@@H]3CCO[C@@H]32)c1: 0.0
FC(F)n1cnc(C#CN2CC[C@@H]3CCO[C@H]32)c1: 17.1

### C10H14N2S (±0.2 kcal/mol)

N#C[C@@]12C[C@@]13SCC[C@H]3C[C@@H]2CN: 0.0
N#C[C@@]12C[C@@]13SCC[C@H]3C[C@H]2CN: 0.9
N#C[C@@]12C[C@@]13SCC[C@@H]3C[C@H]2CN: 7.9
N#C[C@@]12C[C@@]13SCC[C@@H]3C[C@@H]2CN: 7.9

### C17H27N3O2 (±0.3 kcal/mol)

N#C[C@@H]1C[C@@H]2C[C@@](CCO)(NC(=O)C3CCCC3)CC[C@@H]2N1: 0.0
N#C[C@@H]1C[C@@H]2C[C@@](CCO)(NC(=O)C3CCCC3)CC[C@H]2N1: 0.3
N#C[C@@H]1C[C@H]2C[C@@](CCO)(NC(=O)C3CCCC3)CC[C@H]2N1: 0.7
N#C[C@@H]1C[C@@H]2C[C@](CCO)(NC(=O)C3CCCC3)CC[C@H]2N1: 2.1

### C6H6N2O2S (±0.5 kcal/mol)

CSc1ncc(C(=O)O)cn1: 0.0
CSc1cnc(C(=O)O)nc1: 7.8
CC(=O)Oc1ncc(S)cn1: 9.2
COC(=O)c1cnc(S)nc1: 9.6
CC(=O)Oc1cnc(S)nc1: 11.7
COC(=O)c1ncc(S)cn1: 19.1